Electron affinities of radicals (computed, isolated molecules, 298.15 K, from a machine-learned potential, ±0.5 kcal/mol)

| radical | anion | electron affinity (kcal/mol) |
| --- | --- | --- |
| C1CC2[N]COCC2N1 | C1CC2[N-]COCC2N1 | 31.5 |
| C1CC2NCOCC2[N]1 | C1CC2NCOCC2[N-]1 | 23.5 |
| O=C[CH]C(CC(=O)O)CC(=O)O | O=C[CH-]C(CC(=O)O)CC(=O)O | 67.7 |
| O=CCC([CH]C(=O)O)CC(=O)O | O=CCC([CH-]C(=O)O)CC(=O)O | 53.9 |
| [O]C(=O)CC(CC=O)CC(=O)O | O=CCC(CC(=O)[O-])CC(=O)O | 88.9 |
| C=CC=C[CH]C(=O)OC | C=CC=C[CH-]C(=O)OC | 43.1 |
| C=CCOC([O])=O | C=CCOC(=O)[O-] | 86.2 |
| COP(=O)(OC)C1CCCC([S])C1 | COP(=O)(OC)C1CCCC([S-])C1 | 53.2 |
| CC(C)(C)C1=CC(c2ccncc2)=N[N]1 | CC(C)(C)c1cc(-c2ccncc2)n[n-]1 | 74.2 |